Computed conformers (isolated molecules, atoms numbered as in the SMILES, hydrogens last, ±0.1 kcal/mol):

**CCOc1c[nH]c(O[C@H](N)CO)n1**

conformer,shape,relative energy (kcal/mol)
1,C1-C2-O3-C4 178°; C2-O3-C4-C5 -1°; N6-C7-O8-C9 -162°; C7-O8-C9-N10 62°; O8-C9-N10-H22 47°; hydrogen bond O12-H···N13 1.86 Å,0.00
2,C1-C2-O3-C4 70°; C2-O3-C4-C5 -159°; N6-C7-O8-C9 -157°; C7-O8-C9-N10 57°; O8-C9-N10-H22 48°; hydrogen bond O12-H···N13 1.83 Å,0.37
3,C1-C2-O3-C4 -178°; C2-O3-C4-C5 178°; N6-C7-O8-C9 -179°; C7-O8-C9-N10 -70°; O8-C9-N10-H22 70°; hydrogen bond O12-H···N10 2.29 Å,0.41
4,C1-C2-O3-C4 -69°; C2-O3-C4-C5 151°; N6-C7-O8-C9 -179°; C7-O8-C9-N10 -70°; O8-C9-N10-H22 69°; hydrogen bond O12-H···N10 2.30 Å,0.48
5,C1-C2-O3-C4 178°; C2-O3-C4-C5 -178°; N6-C7-O8-C9 179°; C7-O8-C9-N10 54°; O8-C9-N10-H22 67°; hydrogen bond N10-H···N13 2.20 Å,2.28

**CCOc1c[nH]c([P@](CNN)C[N+](=O)[O-])n1**

conformer,shape,relative energy (kcal/mol)
1,C1-C2-O3-C4 179°; C2-O3-C4-C5 180°; N6-C7-P8-C9 -139°; C7-P8-C9-N10 -60°; P8-C9-N10-N11 -180°; hydrogen bond N10-H···N16 2.19 Å,0.00
2,C1-C2-O3-C4 -79°; C2-O3-C4-C5 178°; N6-C7-P8-C9 -152°; C7-P8-C9-N10 -60°; P8-C9-N10-N11 -180°; hydrogen bond N10-H···N16 2.13 Å,0.31
3,C1-C2-O3-C4 -78°; C2-O3-C4-C5 174°; N6-C7-P8-C9 6°; C7-P8-C9-N10 -63°; P8-C9-N10-N11 104°,0.97
4,C1-C2-O3-C4 -180°; C2-O3-C4-C5 -178°; N6-C7-P8-C9 12°; C7-P8-C9-N10 -37°; P8-C9-N10-N11 -70°,1.62
5,C1-C2-O3-C4 176°; C2-O3-C4-C5 -171°; N6-C7-P8-C9 -142°; C7-P8-C9-N10 -158°; P8-C9-N10-N11 -157°; hydrogen bond N10-H···O15 2.26 Å,1.99